Isomers (calculated, gas phase, 298.15 K)

C16H18N4O4 (±4 kJ/mol):

| isomer | relative enthalpy (kJ/mol) |
| --- | --- |
| CC[C@](C)(c1nc(C(=O)c2ccoc2)co1)[C@@](C)(N)c1nnco1 | 206.4 |
| N#C[C@H]1C[C@@H]2OCC[C@]2(NC(=O)CNc2ccc(C(=O)O)cc2)N1 | 0.0 |
| NC[C@H]1CC[C@@H](NC(=O)COC(=O)c2cnc3ccccc3n2)O1 | 3.4 |
| CC(C)(C)[C@H](CO)c1cc(C(=O)c2ccccn2)c([N+](=O)[O-])nn1 | 434.5 |
| O=C(/C=N/O)c1cc(CC[C@H]2CNCOC2)c2c(O)nncc2c1 | 297.7 |

C7H14BNO4 (±1 kJ/mol):

| isomer | relative enthalpy (kJ/mol) |
| --- | --- |
| CC(C)(C)CC(=O)O/N=C/B(O)O | 0.0 |
| CC(C)(C)CC(=O)O/N=C\B(O)O | 7.8 |

C10H9NO4 (±1 kJ/mol):

| isomer | relative enthalpy (kJ/mol) |
| --- | --- |
| CC(=O)[C@H]1O[C@H]1c1ccc([N+](=O)[O-])cc1 | 7.0 |
| CC(=O)[C@H]1O[C@@H]1c1ccc([N+](=O)[O-])cc1 | 0.0 |

C12H16BF3N4O2S (±4 kJ/mol):

| isomer | relative enthalpy (kJ/mol) |
| --- | --- |
| OB(O)/C(=N/[C@H]1CCC[C@]2(C(F)(F)F)SCC[C@H]12)n1cncn1 | 0.0 |
| CN(C)[C@H]1CC[C@H](C#Cc2nc(C(F)(F)F)ns2)N[C@H]1B(O)O | 204.6 |

C6H8ClNO (±0.8 kJ/mol):

| isomer | relative enthalpy (kJ/mol) |
| --- | --- |
| N#CCC[C@H](Cl)[C@H]1CO1 | 0.0 |
| N#CCC[C@H](Cl)[C@@H]1CO1 | 5.2 |

C6H10O2S (±1.7 kJ/mol):

| isomer | relative enthalpy (kJ/mol) |
| --- | --- |
| CCCOC(=O)/C=C\S | 4.0 |
| CC(=O)CSCC(C)=O | 0.0 |

C8H7F3O (±2 kJ/mol):

| isomer | relative enthalpy (kJ/mol) |
| --- | --- |
| Cc1ccc(OC(F)(F)F)cc1 | 5.5 |
| FC(F)[C@H](F)Oc1ccccc1 | 74.0 |
| COc1ccccc1C(F)(F)F | 49.1 |
| OCc1ccccc1C(F)(F)F | 21.9 |
| FC(F)(F)c1cocc1C1CC1 | 155.2 |
| FC(F)(F)c1ccc(C2CC2)o1 | 152.7 |
| Cc1ccccc1OC(F)(F)F | 0.0 |

C8H13FO2 (±2 kJ/mol):

| isomer | relative enthalpy (kJ/mol) |
| --- | --- |
| CC(C)(C)C(=O)/C=C\[C@H](O)F | 30.0 |
| CC(C)CC(=O)/C=C(\O)CF | 0.0 |